Reaction enthalpies from bond strengths (calculated, gas phase, 298.15 K, bond dissociation enthalpies in kcal/mol, machine-learned potential, ±0.5 kcal/mol)

CCC(N)CC + S → NS + CCCCC
Broken: N-C in CCC(N)CC 85.7, S-H in S 90.9
Formed: N-S in NS 66.6, C-H in CCCCC 98.9
ΔH = 176.6 - 165.5 = 11.1 kcal/mol

CC(=O)NCCBr + ClCl → Cl + CC(=O)NCC(Cl)Br
Broken: H-C in CC(=O)NCCBr 100.4, Cl-Cl in ClCl 57.8
Formed: H-Cl in Cl 103.0, C-Cl in CC(=O)NCC(Cl)Br 81.8
ΔH = 158.2 - 184.8 = -26.6 kcal/mol

N#Cc1ccc(N2CC2c2ccco2)cc1 + BrBr → Brc1ccco1 + N#Cc1ccc(N2CC2Br)cc1
Broken: C-C in N#Cc1ccc(N2CC2c2ccco2)cc1 118.4, Br-Br in BrBr 46.0
Formed: C-Br in Brc1ccco1 85.9, C-Br in N#Cc1ccc(N2CC2Br)cc1 74.0
ΔH = 164.4 - 159.9 = 4.5 kcal/mol